**Conformers of Cc1ccc([C@@H]2CC[C@H]([C@H]3CO3)C2=O)cc1 (computed, isolated molecules, atoms numbered as in the SMILES, hydrogens last, from a machine-learned potential, ±0.004 eV)**

| conformer | shape | relative energy (eV) |
| --- | --- | --- |
| 1 | C4-C5-C6-C7 63°; C8-C9-C10-C11 -146° | 0.000 |
| 2 | C4-C5-C6-C7 95°; C8-C9-C10-C11 -146° | 0.070 |
| 3 | C4-C5-C6-C7 67°; C8-C9-C10-C11 -20° | 0.073 |
| 4 | C4-C5-C6-C7 173°; C8-C9-C10-C11 -40° | 0.073 |